**Bond dissociation enthalpy by substituent, calculated (isolated molecules, 298.15 K, from a machine-learned potential, ±0.4 kcal/mol)**

| substituent | molecule | product | bond dissociation enthalpy (kcal/mol) |
| --- | --- | --- | --- |
| methylthio | CSCC(N)CO | CSC[CH]CO + [NH2] | 86.6 |
| aminomethyl | NCCC(N)CO | NCC[CH]CO + [NH2] | 86.7 |
| acetoxy | CC(=O)OCC(N)CO | CC(=O)OC[CH]CO + [NH2] | 87.3 |
| hydroxymethyl | NC(CO)CCO | [NH2] + OC[CH]CCO | 87.8 |
| acetyl | CC(=O)CC(N)CO | CC(=O)C[CH]CO + [NH2] | 88.0 |
| vinyl | C=CCC(N)CO | C=CC[CH]CO + [NH2] | 88.6 |
| H | CC(N)CO | C[CH]CO + [NH2] | 88.7 |
| cyclopropyl | NC(CO)CC1CC1 | [NH2] + OC[CH]CC1CC1 | 88.7 |
| ethyl | CCCC(N)CO | CCC[CH]CO + [NH2] | 88.9 |
| 4-fluorophenyl | NC(CO)Cc1ccc(F)cc1 | [NH2] + OC[CH]Cc1ccc(F)cc1 | 89.0 |
| phenyl | NC(CO)Cc1ccccc1 | [NH2] + OC[CH]Cc1ccccc1 | 89.3 |
| ethynyl | C#CCC(N)CO | C#CC[CH]CO + [NH2] | 90.3 |
| cyano | N#CCC(N)CO | N#CC[CH]CO + [NH2] | 90.3 |